**Enthalpies of isomers (computed, gas phase, 298.15 K)**

C4H9ClO2 (±1.4 kJ/mol)

isomer: enthalpy above the lowest of these (kJ/mol)
CC(O)(O)CCCl: 0
OCC[C@H](O)CCl: 49
OCC[C@H](Cl)CO: 54
CO[C@H](O)CCCl: 66
OCCOCCCl: 103
COOCCCCl: 325

C8H15BO2 (±0.9 kJ/mol)

C=C(C)[C@H]1CC[C@@H](B(O)O)C1: 0
C=C(C)[C@H]1CC[C@H](B(O)O)C1: 1

C10H18O (±2 kJ/mol)

C=C(C)[C@@H]1CC[C@@H](CO)CC1: 0
C=CC[C@H]1CC[C@@H](CCO)C1: 36
C=CC[C@@H]1CC[C@@H](OC)CC1: 43
OC[C@H]1CC[C@@H](C2CCC2)C1: 51

C11H14F3N6P (±1.3 kJ/mol)

C#Cn1nc(C#C[P@](C)[C@H](NN)C(F)(F)F)c(N(C)C)n1: 0
C#Cn1nc(C#C[P@](C)[C@@H](NN)C(F)(F)F)c(N(C)C)n1: 5